Distorted molecules, computed positions (nm) and forces (kJ/mol/nm, ±9). Atoms in the order of the SMILES, hydrogens last

# O=C(O)[C@@H](Cl)C[N+](=O)[O-]

Energy above the relaxed shape: 99.5 kJ/mol

atom x y z Fx Fy Fz
O1 -0.0459 0.1353 0.1302 111 3082 50
C2 -0.0465 0.0185 0.1279 -648 -2103 119
O3 -0.0431 -0.0581 0.2385 -90 -198 -539
C4 -0.0573 -0.0599 0.0011 2602 -4087 -556
Cl5 -0.2265 -0.1235 -0.0282 1078 705 160
C6 -0.0010 0.0139 -0.1252 402 -3115 3258
N7 0.1411 0.0506 -0.1112 -844 -2555 4156
O8 0.2037 0.0088 -0.0108 -664 374 -1192
O9 0.1815 0.1197 -0.1948 1970 2515 -3084
H10 -0.0507 0.0044 0.3110 105 83 348
H11 0.0134 -0.1605 0.0230 -1970 2492 -747
H12 -0.0540 0.0974 -0.1288 -1902 3824 -632
H13 -0.0117 -0.0422 -0.2120 -150 -1016 -1341

# N=C(Cc1ccncc1)OC[C@@H]1CO1

Energy above the relaxed shape: 537.3 kJ/mol

atom x y z Fx Fy Fz
N1 0.0262 0.1154 -0.0284 -414 -2938 -2344
C2 -0.0373 0.0030 -0.0523 2075 5969 -3972
C3 -0.1185 -0.0702 0.0348 3886 -1240 3842
C4 -0.0953 -0.0335 0.1816 1849 -1802 -287
C5 -0.1763 0.0476 0.2464 6832 -2014 8483
C6 -0.1488 0.0696 0.3951 -2617 1933 -3805
N7 -0.0462 0.0281 0.4614 -4011 4177 4059
C8 0.0279 -0.0438 0.3979 7187 -7647 -2584
C9 0.0062 -0.0857 0.2654 1107 -405 -1753
O10 -0.0565 -0.0257 -0.1924 -5657 -6415 9999
C11 0.0046 0.0285 -0.2827 3560 8936 -5823
C12 0.1473 -0.0038 -0.2943 695 685 -2559
C13 0.2111 0.0005 -0.4391 -2597 -1812 5138
O14 0.1702 -0.1224 -0.3556 427 -1098 -1601
H15 0.0492 0.1290 0.0657 -213 244 1756
H16 -0.2143 -0.0672 0.0226 -5543 895 -1426
H17 -0.0981 -0.1701 0.0193 626 -2395 -56
H18 -0.2537 0.0846 0.2183 -8628 4317 -3598
H19 -0.2143 0.1425 0.4414 -134 -238 208
H20 0.1166 -0.1008 0.4645 -1977 1533 -2085
H21 0.0724 -0.1536 0.2106 187 64 837
H22 -0.0511 0.0223 -0.3765 296 -559 -184
H23 -0.0010 0.1461 -0.2613 468 -1471 -698
H24 0.2058 0.0168 -0.2087 696 339 692
H25 0.1403 0.0194 -0.5139 -134 243 -1262
H26 0.3131 -0.0090 -0.4328 2032 701 -981

# CCCC(=O)N(C)CC(N)=O

Energy above the relaxed shape: 38.6 kJ/mol

atom x y z Fx Fy Fz
C1 -0.1419 -0.0107 0.3019 399 -1496 -1611
C2 -0.0635 0.1051 0.2416 -1787 683 -301
C3 -0.0735 0.1119 0.0876 361 -972 1204
C4 0.0051 -0.0045 0.0237 -1391 2883 559
O5 0.0893 -0.0646 0.0847 1388 -1309 1234
N6 -0.0213 -0.0269 -0.1031 1202 -2156 -2066
C7 -0.0927 0.0531 -0.1961 -1396 1622 399
C8 0.0550 -0.1393 -0.1663 -976 1533 -1065
C9 0.1882 -0.0911 -0.2205 -36 475 -1406
N10 0.2818 -0.0722 -0.1259 1156 420 -1265
O11 0.2053 -0.0678 -0.3414 -184 -346 1520
H12 -0.2476 -0.0087 0.2729 164 127 88
H13 -0.0996 -0.1092 0.2614 -530 1205 651
H14 -0.1353 -0.0126 0.4084 60 -6 688
H15 0.0375 0.0981 0.2720 1032 74 210
H16 -0.1079 0.1993 0.2813 478 -460 -210
H17 -0.0353 0.2073 0.0555 309 281 -370
H18 -0.1770 0.1066 0.0578 -390 8 -86
H19 -0.0344 0.0792 -0.2839 346 63 105
H20 -0.1819 0.0031 -0.2317 -187 -334 -87
H21 -0.1298 0.1458 -0.1457 504 -649 -580
H22 -0.0051 -0.1717 -0.2521 228 -168 311
H23 0.0683 -0.2134 -0.0935 90 -1095 842
H24 0.3686 -0.0277 -0.1549 -476 -285 179
H25 0.2582 -0.0775 -0.0305 -362 -95 1054

# N[C@@H]1C[C@H]1c1ccco1

Energy above the relaxed shape: 439.3 kJ/mol

atom x y z Fx Fy Fz
N1 -0.0661 -0.2764 -0.0508 -2025 -7719 -1618
C2 -0.0282 -0.1526 -0.0775 -10240 4633 -686
C3 0.0942 -0.1148 -0.1051 9075 1293 -4806
C4 0.0429 -0.0759 0.0303 -1317 5937 -6719
C5 0.0240 0.0732 0.0455 -1639 -4147 3085
C6 0.0767 0.1844 -0.0034 -2695 1519 1151
C7 -0.0038 0.2962 0.0724 5792 -8 -6344
C8 -0.0596 0.2355 0.1624 -7842 -5257 8622
O9 -0.0711 0.0899 0.1606 3678 3477 -3221
H10 -0.0885 -0.3407 -0.1421 1125 2170 2510
H11 -0.1495 -0.2997 0.0054 805 1176 -157
H12 -0.1180 -0.0827 -0.1295 2132 -1367 1097
H13 0.1680 -0.2028 -0.1232 -906 1699 812
H14 0.1158 -0.0306 -0.1883 -636 -1886 2107
H15 0.0709 -0.1358 0.0957 2461 -4342 6322
H16 0.1326 0.1848 -0.0922 769 432 -685
H17 0.0002 0.3975 0.0572 244 1950 -297
H18 -0.1322 0.2625 0.2451 1220 442 -1174